Relaxed molecules, calculated positions (Å). Atoms in the order of the SMILES, hydrogens last

atom,x (Å),y (Å),z (Å)
O1,0.232,3.343,-0.594
C2,0.015,2.203,-0.680
C3,-0.232,0.912,-0.780
C4,0.121,-0.048,0.260
C5,-0.144,-1.353,0.150
O6,0.154,-2.308,1.076
H7,-0.723,0.597,-1.690
H8,0.617,0.327,1.148
H9,-0.636,-1.778,-0.712
H10,0.594,-1.895,1.823

Bonds of each atom but hydrogen, with their lengths:
O1: C2 1.164
C2: O1 1.164, C3 1.318
C3: C2 1.318, C4 1.459, H7 1.081
C4: C3 1.459, C5 1.336, H8 1.084
C5: C4 1.336, O6 1.363, H9 1.080
O6: C5 1.363, H10 0.960

Double bonds: O1=C2, C2=C3, C4=C5

SMILES: O=C=C/C=C/O

atom,x (Å),y (Å),z (Å)
C1,1.929,3.340,0.196
C2,1.181,2.164,-0.238
C3,0.572,1.191,-0.608
C4,-0.173,0.003,-1.017
C5,-0.837,-0.685,0.191
C6,0.189,-1.225,1.181
O7,1.061,-2.168,0.595
C8,-1.738,-1.795,-0.289
O9,-1.558,-2.976,-0.108
O10,-2.798,-1.334,-0.974
H11,1.256,4.120,0.546
H12,2.607,3.086,1.010
H13,2.521,3.744,-0.623
H14,0.502,-0.707,-1.494
H15,-0.937,0.279,-1.742
H16,-1.470,0.049,0.694
H17,-0.329,-1.653,2.043
H18,0.807,-0.398,1.525
H19,0.518,-2.928,0.368
H20,-3.301,-2.108,-1.257

Bonds of each atom but hydrogen, with their lengths:
C1: C2 1.460, H11 1.088, H12 1.089, H13 1.088
C2: C1 1.460, C3 1.206
C3: C2 1.206, C4 1.461
C4: C3 1.461, C5 1.541, H14 1.090, H15 1.089
C5: C4 1.541, C6 1.525, C8 1.508, H16 1.092
C6: C5 1.525, O7 1.412, H17 1.093, H18 1.088
O7: C6 1.412, H19 0.961
C8: C5 1.508, O9 1.208, O10 1.344
O9: C8 1.208
O10: C8 1.344, H20 0.965

Double bond: C8=O9
Triple bond: C2#C3

SMILES: CC#CC[C@H](CO)C(=O)O